Conformers of C=CCC[C@H](Br)C(=O)OC, computed (isolated molecules, atoms numbered as in the SMILES, hydrogens last, ±0.4 kJ/mol):

conformer	shape	relative energy (kJ/mol)
1	C1-C2-C3-C4 -117°; C2-C3-C4-C5 60°; C3-C4-C5-Br6 -176°; C4-C5-C7-O8 27°; C5-C7-O9-C10 -177°	0.00
2	C1-C2-C3-C4 -113°; C2-C3-C4-C5 65°; C3-C4-C5-Br6 -179°; C4-C5-C7-O8 -132°; C5-C7-O9-C10 178°	2.63
3	C1-C2-C3-C4 1°; C2-C3-C4-C5 178°; C3-C4-C5-Br6 -175°; C4-C5-C7-O8 28°; C5-C7-O9-C10 -176°	3.61
4	C1-C2-C3-C4 10°; C2-C3-C4-C5 70°; C3-C4-C5-Br6 -172°; C4-C5-C7-O8 24°; C5-C7-O9-C10 -177°	4.05
5	C1-C2-C3-C4 -118°; C2-C3-C4-C5 -176°; C3-C4-C5-Br6 -67°; C4-C5-C7-O8 24°; C5-C7-O9-C10 -177°	4.18